Calculated positions (Å), relaxed molecules. Atoms in the order of the SMILES, hydrogens last

NCCC(=O)SCN

atom x y z
N1 2.055 -0.866 -1.494
C2 1.765 0.563 -1.573
C3 1.214 1.060 -0.249
C4 -0.132 0.457 0.081
O5 -0.735 -0.289 -0.660
S6 -0.766 0.938 1.662
C7 -2.353 0.009 1.605
N8 -2.271 -1.416 1.710
H9 1.184 -1.380 -1.521
H10 2.594 -1.157 -2.297
H11 1.065 0.823 -2.372
H12 2.699 1.089 -1.771
H13 1.902 0.811 0.562
H14 1.096 2.145 -0.254
H15 -2.828 0.280 0.668
H16 -2.929 0.421 2.430
H17 -1.767 -1.789 0.918
H18 -1.793 -1.698 2.554

OCC/C=C\C=N/CCO

atom x y z
O1 -3.434 1.287 -2.430
C2 -2.455 2.039 -1.727
C3 -2.206 1.344 -0.400
C4 -1.665 -0.039 -0.590
C5 -0.504 -0.532 -0.127
C6 0.465 0.217 0.667
N7 1.574 -0.210 1.137
C8 1.965 -1.598 0.914
C9 3.204 -1.861 1.746
O10 4.226 -0.941 1.424
H11 -3.548 1.670 -3.299
H12 -2.807 3.057 -1.545
H13 -1.523 2.091 -2.298
H14 -3.161 1.282 0.126
H15 -1.542 1.963 0.200
H16 -2.293 -0.694 -1.181
H17 -0.259 -1.557 -0.368
H18 0.237 1.257 0.881
H19 1.170 -2.295 1.193
H20 2.204 -1.750 -0.142
H21 3.596 -2.857 1.546
H22 2.946 -1.799 2.808
H23 3.808 -0.075 1.465

COCc1ccc(CCO)s1

atom x y z
C1 0.103 3.302 0.325
O2 -0.934 3.060 -0.602
C3 -1.872 2.118 -0.127
C4 -1.302 0.745 0.041
C5 -1.277 -0.029 1.166
C6 -0.656 -1.294 0.958
C7 -0.213 -1.467 -0.324
C8 0.569 -2.614 -0.879
C9 2.065 -2.308 -0.910
O10 2.580 -2.051 0.382
S11 -0.553 -0.071 -1.279
H12 -0.301 3.664 1.275
H13 0.743 4.065 -0.108
H14 0.691 2.402 0.514
H15 -2.678 2.117 -0.860
H16 -2.284 2.436 0.838
H17 -1.694 0.296 2.109
H18 -0.541 -2.051 1.721
H19 0.234 -2.859 -1.889
H20 0.401 -3.488 -0.249
H21 2.614 -3.169 -1.288
H22 2.252 -1.462 -1.579
H23 2.055 -1.343 0.766

Cc1ccc([C@H](NCCl)C(=O)O)cc1

atom x y z
C1 -3.291 -2.228 -0.644
C2 -2.027 -1.450 -0.415
C3 -1.870 -0.166 -0.942
C4 -0.696 0.549 -0.752
C5 0.356 -0.010 -0.029
C6 1.636 0.768 0.170
N7 1.374 2.110 0.648
C8 0.936 2.205 1.976
Cl9 2.147 1.583 3.230
C10 2.441 0.882 -1.110
O11 2.880 1.910 -1.556
O12 2.651 -0.317 -1.672
C13 0.208 -1.284 0.506
C14 -0.972 -1.995 0.313
H15 -3.211 -2.837 -1.545
H16 -3.497 -2.895 0.190
H17 -4.142 -1.562 -0.769
H18 -2.682 0.280 -1.503
H19 -0.593 1.550 -1.150
H20 2.273 0.207 0.868
H21 2.134 2.736 0.418
H22 0.053 1.597 2.142
H23 0.765 3.236 2.255
H24 3.191 -0.162 -2.457
H25 1.015 -1.720 1.081
H26 -1.076 -2.983 0.743

N[C@H](CC=O)c1ccc([N+](=O)[O-])cc1

atom x y z
N1 1.052 -2.244 0.531
C2 0.663 -1.326 -0.535
C3 1.922 -0.703 -1.131
C4 2.817 -1.688 -1.827
O5 2.579 -2.868 -1.938
C6 -0.227 -0.234 0.009
C7 -1.242 0.299 -0.785
C8 -2.039 1.336 -0.322
C9 -1.803 1.829 0.951
N10 -2.640 2.926 1.451
O11 -2.402 3.356 2.570
O12 -3.523 3.345 0.717
C13 -0.807 1.320 1.769
C14 -0.018 0.283 1.289
H15 1.549 -3.025 0.120
H16 0.226 -2.621 0.978
H17 0.124 -1.827 -1.348
H18 1.667 0.075 -1.856
H19 2.504 -0.214 -0.344
H20 3.741 -1.266 -2.259
H21 -1.415 -0.106 -1.773
H22 -2.832 1.758 -0.921
H23 -0.662 1.732 2.755
H24 0.762 -0.139 1.905

C=C(C)CC(=O)/C=C\C1CCC1

atom x y z
C1 1.023 0.556 3.897
C2 1.534 0.828 2.695
C3 2.805 0.209 2.196
C4 0.850 1.780 1.745
C5 0.370 1.047 0.503
O6 0.930 1.194 -0.569
C7 -0.777 0.135 0.699
C8 -1.485 -0.423 -0.296
C9 -1.267 -0.262 -1.757
C10 -2.392 -0.691 -2.726
C11 -1.305 -1.231 -3.681
C12 -0.344 -1.286 -2.474
H13 0.107 1.019 4.239
H14 1.517 -0.131 4.570
H15 2.640 -0.320 1.256
H16 3.549 0.980 1.994
H17 3.214 -0.490 2.923
H18 1.545 2.551 1.412
H19 -0.001 2.249 2.241
H20 -1.055 -0.069 1.725
H21 -2.303 -1.079 -0.012
H22 -0.912 0.740 -1.988
H23 -3.069 0.078 -3.092
H24 -2.975 -1.508 -2.298
H25 -0.996 -0.470 -4.395
H26 -1.510 -2.157 -4.211
H27 -0.383 -2.257 -1.981
H28 0.693 -0.988 -2.611